Geometry (calculated, isolated molecules, Å, at the energy minimum)

15
C4H8N2O
C -0.08 -0.49 -0.99
H 0.22 -1.62 -2.76
H 0.05 2.67 0.61
C -0.89 0.39 1.12
H 0.10 -2.63 -1.31
N 0.33 0.93 1.71
H 1.56 -1.67 -1.62
H -0.35 -1.60 0.69
O -0.10 0.62 -1.49
H -1.53 0.03 1.93
H -1.42 1.13 0.52
C 0.47 -1.69 -1.71
C 0.65 2.10 1.32
H 1.56 2.55 1.71
N -0.57 -0.72 0.26

Structure: C=NCNC(C)=O

19
C5H11NOS
H -1.62 -1.66 0.82
H 0.22 1.66 -3.55
C -1.22 -1.37 1.78
O 0.02 -2.00 2.13
H 0.76 -2.08 -0.15
C 0.27 1.19 0.15
H 1.82 -0.11 0.83
S 1.06 1.82 -1.35
N 0.51 -1.16 -0.49
H 0.47 1.91 0.95
C -0.18 1.38 -2.58
H 0.20 0.03 2.69
H -1.93 -1.29 2.60
H -0.81 1.17 -0.02
H -1.10 1.92 -2.40
C 0.75 -0.19 0.57
H 1.13 -0.94 -1.26
C 0.02 -0.61 1.82
H -0.38 0.31 -2.56

Structure: CSC[C@H](N)[C@H]1CO1

19
C5H11NOS
H -1.99 0.90 -1.80
C 2.67 0.63 0.92
H -3.12 0.93 -0.42
H -0.01 0.97 -0.58
C 1.23 0.51 1.07
S -2.09 -1.24 -0.65
C 0.33 0.07 -0.06
N 1.08 -0.75 -1.00
H -1.40 0.03 1.26
H -0.56 -1.51 1.11
H 3.11 0.40 -0.04
C -0.89 -0.63 0.55
H 0.43 -1.14 -1.68
C -2.74 0.33 -1.25
H 1.49 -1.52 -0.50
H 0.74 1.12 1.83
O 2.09 -0.49 1.60
H -3.56 0.10 -1.92
H 3.22 1.31 1.56

Structure: CSC[C@H](N)[C@@H]1CO1

44
C15H25N3O
H 2.36 1.73 -6.69
C 0.99 -0.65 0.87
H 1.87 -1.27 1.00
H -2.52 -0.40 4.08
C -1.77 -0.31 3.29
H -0.18 -2.34 1.51
N 1.18 0.10 -0.37
H 3.97 1.35 -6.04
H 2.79 -0.95 -4.12
H -4.37 -0.55 2.74
H -4.73 1.35 1.52
H -2.49 -2.04 2.28
C 2.92 1.05 -6.05
H -1.45 0.18 0.48
C 1.71 -0.46 -1.48
C -0.46 -0.93 3.80
H -0.40 -1.97 3.47
H 1.70 3.08 -4.63
H 0.05 1.04 1.81
C 1.85 0.43 -2.65
C -0.22 -1.58 0.73
H -0.09 -2.11 -0.21
C 0.90 0.38 1.99
H 0.94 1.08 -0.39
N -3.80 0.97 1.46
H -1.66 0.76 3.12
H -3.50 1.09 0.50
H 1.80 1.00 1.93
H 0.90 0.69 4.08
H -4.29 -1.08 1.06
H -2.21 -1.30 -0.04
C 1.82 2.15 -4.10
C -2.38 -0.97 2.05
H -0.49 -0.97 4.89
C 2.39 0.02 -3.85
C 1.48 1.80 -2.82
H 1.02 2.46 -2.10
C 0.81 -0.17 3.41
N 2.36 1.06 -4.72
O 2.06 -1.63 -1.52
C -1.58 -0.87 0.75
C -3.80 -0.45 1.82
H 1.68 -0.80 3.61
H 2.84 0.04 -6.47

Structure: Cn1ccc(C(=O)N[C@H]2CCCC[C@@H](CN)CC2)c1

26
C11H13NO
H -0.56 0.85 2.54
C -0.58 2.28 -1.48
O -1.41 -2.26 2.50
C -0.36 0.72 1.48
C 1.77 1.07 -2.32
C 0.92 1.64 -3.26
H -0.36 -3.52 1.25
H 1.10 -1.11 2.40
C 0.26 1.68 -0.55
N -0.06 1.77 0.83
H -0.92 2.70 -3.55
C -0.26 2.24 -2.83
H -0.47 -0.69 -0.11
H 0.28 -3.32 2.90
H -1.49 2.76 -1.14
H 1.18 1.63 -4.31
H 1.36 -1.85 0.82
H 2.70 0.60 -2.64
C -1.80 -1.34 1.49
C -0.18 -2.80 2.06
H -2.50 -0.63 1.93
C -0.50 -0.68 0.97
H 2.11 0.65 -0.24
C 0.61 -1.60 1.56
H -2.29 -1.87 0.67
C 1.45 1.08 -0.97

Structure: C(=N/c1ccccc1)/[C@H]1CCOC1

27
C10H15ClSi
H 0.60 -1.70 -0.07
H -3.84 0.55 -0.40
C 1.77 1.59 1.53
H -2.98 0.10 1.07
Cl -0.27 3.05 0.59
C -2.93 0.72 0.17
C 2.09 -0.77 1.14
C -1.31 1.36 -2.37
H -0.41 1.13 -2.94
C 0.91 -0.77 0.38
Si -1.44 0.27 -0.86
C 0.61 1.55 0.78
C -1.62 -1.50 -1.43
H 2.09 2.53 1.97
H -2.91 1.76 0.48
H 2.80 -2.69 0.48
H -2.17 1.20 -3.02
H -1.28 2.42 -2.10
H 3.91 -1.83 1.55
H -2.53 -1.59 -2.03
H 2.47 -2.60 2.20
C 2.50 0.43 1.71
H -0.78 -1.82 -2.05
H 3.41 0.46 2.29
H -1.70 -2.20 -0.59
C 0.14 0.38 0.18
C 2.86 -2.04 1.35

Structure: Cc1ccc(Cl)c([Si](C)(C)C)c1